Reaction enthalpies from bond strengths (calculated, gas phase, 298.15 K, bond dissociation enthalpies in kJ/mol, ±2 kJ/mol):

C#CN1CCN([N+](=O)[O-])CC1 + Cl → O=[N+]([O-])N1CCN(Cl)CC1 + C#C: ΔH 108.3 kJ/mol
  broken: N-C in C#CN1CCN([N+](=O)[O-])CC1 477.6, Cl-H in Cl 431.1
  formed: N-Cl in O=[N+]([O-])N1CCN(Cl)CC1 243.2, C-H in C#C 557.2

NC(=O)c1cnc(F)cn1 + OO → Oc1cnc(F)cn1 + NC(=O)O: ΔH -305.2 kJ/mol
  broken: C-C in NC(=O)c1cnc(F)cn1 421.4, O-O in OO 209.5
  formed: C-O in Oc1cnc(F)cn1 479.0, C-O in NC(=O)O 457.1